## Electron affinities of radicals (calculated, isolated molecules, 298.15 K, from a machine-learned potential, ±0.5 kcal/mol)

| radical | anion | electron affinity (kcal/mol) |
| --- | --- | --- |
| CN([CH]C(N)=O)[N+](=O)[O-] | CN([CH-]C(N)=O)[N+](=O)[O-] | 48.1 |
| CN(CC([NH])=O)[N+](=O)[O-] | CN(CC([NH-])=O)[N+](=O)[O-] | 79.3 |
| COCC1=CN=N[N]1 | COCc1cnn[n-]1 | 83.2 |
| [CH2]C(=O)c1coc(C)n1 | [CH2-]C(=O)c1coc(C)n1 | 45.8 |
| O=C[C](CO)CC(=O)O | O=C[C-](CO)CC(=O)O | 65.8 |
| O=CC([CH]C(=O)O)CO | O=CC([CH-]C(=O)O)CO | 55.7 |
| [O]C(=O)CC(C=O)CO | O=CC(CO)CC(=O)[O-] | 94.2 |
| [O]C1COC(S)C1 | [O-]C1COC(S)C1 | 54.3 |
| OC1COC([S])C1 | OC1COC([S-])C1 | 61.7 |
| CC1C[CH]C(=O)C(O)C1 | CC1C[CH-]C(=O)C(O)C1 | 46.9 |
| CC1CCC(=O)[C](O)C1 | CC1CCC(=O)[C-](O)C1 | 29.7 |
| CC1CCC(=O)C([O])C1 | CC1CCC(=O)C([O-])C1 | 54.9 |
| COC(=O)[CH]SCS | COC(=O)[CH-]SCS | 47.9 |
| COC(=O)CSC[S] | COC(=O)CSC[S-] | 57.6 |
| O=C(Cl)[C]1CC1 | O=C(Cl)[C-]1CC1 | 56.3 |